**Acidities, computed (gas phase, 298.15 K, ±0.02 eV)**

**CN(C)C=CCC(=O)O**

ion formed,atom,deprotonation enthalpy (eV)
CN(C)C=CCC(=O)[O-],O,14.985
CN(C)C=C[CH-]C(=O)O,C,15.567

**COC1CCNC1NN**

ion formed,atom,deprotonation enthalpy (eV)
COC1CC[N-]C1NN,N,16.430
COC1CCNC1[N-]N,N,16.627
COC1CCNC1N[NH-],N,16.838

**CC(=O)c1cc2ccc(C(C)(C)C)cc2o1**

ion formed,atom,deprotonation enthalpy (eV)
[CH2-]C(=O)c1cc2ccc(C(C)(C)C)cc2o1,C,15.524

**C=CCNC(=O)c1cccc(S(C)(=O)=O)c1**

ion formed,atom,deprotonation enthalpy (eV)
C=CC[N-]C(=O)c1cccc(S(C)(=O)=O)c1,N,14.847
C=CCNC(=O)c1cccc(S([CH2-])(=O)=O)c1,C,15.529

**O=C(OC[N+](=O)[O-])C(O)Br**

ion formed,atom,deprotonation enthalpy (eV)
O=C(O[CH-][N+](=O)[O-])C(O)Br,C,14.749
O=C(OC[N+](=O)[O-])[C-](O)Br,C,15.242

**CS(=O)(=O)CC=CC(=O)CS**

ion formed,atom,deprotonation enthalpy (eV)
CS(=O)(=O)[CH-]C=CC(=O)CS,C,14.243
CS(=O)(=O)CC=CC(=O)C[S-],S,14.259
CS(=O)(=O)CC=CC(=O)[CH-]S,C,14.672
[CH2-]S(=O)(=O)CC=CC(=O)CS,C,15.403

**COc1nnn[nH]1**

ion formed,atom,deprotonation enthalpy (eV)
COc1nnn[n-]1,N,14.376